# Acidities, computed (gas phase, 298.15 K, ±2 kJ/mol)

## OC(CBr)Cc1ccccc1

ion formed	atom	deprotonation enthalpy (kJ/mol)
[O-]C(CBr)Cc1ccccc1	O	1499

## OC(CC(F)(F)F)CC(F)(F)F

ion formed	atom	deprotonation enthalpy (kJ/mol)
[O-]C(CC(F)(F)F)CC(F)(F)F	O	1495

## OC(CC1CC1)CC(F)(F)F

ion formed	atom	deprotonation enthalpy (kJ/mol)
[O-]C(CC1CC1)CC(F)(F)F	O	1526